## Computed vibrations (isolated molecules, harmonic)

### C=CO[C@@H](/C=C\C=O)CCO, C8H12O3

Frequencies (harmonic, cm-1): 46, 51, 59, 92, 110, 126, 173, 205, 221, 276, 377, 388, 429, 474, 492, 513, 543, 707, 732, 808, 842, 861, 905, 947, 960, 968, 1010, 1011, 1025, 1083, 1103, 1116, 1127, 1204, 1217, 1239, 1271, 1322, 1338, 1352, 1386, 1399, 1422, 1437, 1445, 1452, 1467, 1519, 1661, 1698, 1744, 2958, 2999, 3049, 3061, 3100, 3109, 3158, 3159, 3178, 3184, 3276, 3810
Zero-point energy: 119.2 kcal/mol
Entropy at 298.15 K (vibrations below 60 cm^-1 counted as 60): 464.6 J/(mol K)
Rotational constants (GHz): 1.248, 0.791, 0.547

### CCC/N=C(/Cc1cccs1)OC, C10H15NOS

Frequencies (harmonic, cm-1): 16, 34, 50, 73, 101, 113, 149, 203, 218, 228, 244, 268, 318, 353, 428, 470, 485, 552, 575, 626, 669, 708, 758, 765, 805, 823, 854, 868, 889, 911, 919, 938, 1012, 1058, 1094, 1098, 1113, 1126, 1146, 1161, 1179, 1183, 1225, 1269, 1272, 1297, 1309, 1356, 1377, 1398, 1398, 1413, 1477, 1480, 1482, 1485, 1489, 1504, 1514, 1516, 1517, 1578, 1734, 3006, 3032, 3035, 3040, 3053, 3064, 3080, 3106, 3117, 3119, 3122, 3159, 3207, 3224, 3255
Zero-point energy: 147.7 kcal/mol
Entropy at 298.15 K (vibrations below 60 cm^-1 counted as 60): 500.1 J/(mol K)
Rotational constants (GHz): 1.194, 0.381, 0.324

### CCC/N=C(\Cc1cccs1)OC, C10H15NOS

Frequencies (harmonic, cm-1): 30, 50, 63, 72, 91, 147, 176, 197, 214, 239, 277, 295, 324, 356, 456, 485, 499, 535, 575, 614, 677, 708, 733, 769, 791, 828, 849, 871, 891, 911, 918, 935, 1025, 1058, 1069, 1097, 1108, 1125, 1165, 1168, 1185, 1209, 1228, 1263, 1280, 1301, 1305, 1350, 1378, 1395, 1398, 1417, 1475, 1483, 1487, 1488, 1489, 1498, 1507, 1509, 1512, 1580, 1741, 3010, 3034, 3036, 3055, 3063, 3072, 3081, 3109, 3116, 3125, 3134, 3166, 3203, 3223, 3255
Zero-point energy: 148.0 kcal/mol
Entropy at 298.15 K (vibrations below 60 cm^-1 counted as 60): 493.0 J/(mol K)
Rotational constants (GHz): 0.899, 0.582, 0.448

### C=Cc1cccc(C(=O)OC)c1, C10H10O2

Frequencies (harmonic, cm-1): 27, 48, 107, 124, 159, 194, 220, 224, 342, 355, 419, 453, 476, 484, 568, 652, 678, 719, 777, 796, 832, 884, 931, 939, 948, 1001, 1016, 1017, 1021, 1072, 1114, 1138, 1186, 1188, 1216, 1234, 1301, 1324, 1340, 1346, 1460, 1473, 1486, 1496, 1508, 1518, 1628, 1656, 1683, 1779, 3066, 3149, 3152, 3160, 3176, 3181, 3200, 3210, 3226, 3248
Zero-point energy: 110.5 kcal/mol
Entropy at 298.15 K (vibrations below 60 cm^-1 counted as 60): 439.3 J/(mol K)
Rotational constants (GHz): 1.886, 0.560, 0.433